Conformers, computed (gas phase, atoms numbered as in the SMILES, hydrogens last, machine-learned potential, ±0.004 eV):

CC(=O)O[C@@H]1C[C@@H](Br)CO1

conformer,shape,energy above the lowest (eV)
1,C1-C2-O4-C5 -176°; C2-O4-C5-C6 -85°,0.000
2,C1-C2-O4-C5 -176°; C2-O4-C5-C6 -162°,0.006
3,C1-C2-O4-C5 176°; C2-O4-C5-C6 63°,0.031
4,C1-C2-O4-C5 180°; C2-O4-C5-C6 55°,0.048
5,C1-C2-O4-C5 8°; C2-O4-C5-C6 -176°,0.180

CSCSSCCc1ccccc1

conformer,shape,energy above the lowest (eV)
1,C1-S2-C3-S4 -64°; S2-C3-S4-S5 -63°; C3-S4-S5-C6 -90°; S4-S5-C6-C7 115°; S5-C6-C7-C8 -67°,0.000
2,C1-S2-C3-S4 75°; S2-C3-S4-S5 -165°; C3-S4-S5-C6 -91°; S4-S5-C6-C7 110°; S5-C6-C7-C8 -68°,0.020
3,C1-S2-C3-S4 64°; S2-C3-S4-S5 72°; C3-S4-S5-C6 -93°; S4-S5-C6-C7 -84°; S5-C6-C7-C8 68°,0.023
4,C1-S2-C3-S4 76°; S2-C3-S4-S5 -167°; C3-S4-S5-C6 86°; S4-S5-C6-C7 68°; S5-C6-C7-C8 -178°,0.057
5,C1-S2-C3-S4 -74°; S2-C3-S4-S5 168°; C3-S4-S5-C6 -95°; S4-S5-C6-C7 63°; S5-C6-C7-C8 179°,0.058

CC(C)([C@@H]1CSC[C@@H](C(F)(F)F)C1)S(C)(=O)=O

conformer,shape,energy above the lowest (eV)
1,C1-C2-C4-C5 -57°; C7-C8-C9-F10 -52°; C1-C2-S14-C15 -74°; C2 on C4 equatorial; C9 on C8 axial,0.000
2,C1-C2-C4-C5 -178°; C7-C8-C9-F10 -52°; C1-C2-S14-C15 58°; C2 on C4 equatorial; C9 on C8 axial,0.004
3,C1-C2-C4-C5 164°; C7-C8-C9-F10 -57°; C1-C2-S14-C15 -64°; C2 on C4 axial; C9 on C8 equatorial,0.025
4,C1-C2-C4-C5 95°; C7-C8-C9-F10 62°; C1-C2-S14-C15 -168°; C2 on C4 axial; C9 on C8 equatorial,0.027
5,C1-C2-C4-C5 100°; C7-C8-C9-F10 -177°; C1-C2-S14-C15 67°; C2 on C4 axial; C9 on C8 equatorial,0.047

CC(C)[C@@H]1CCN[C@@H]1Br

conformer,shape,energy above the lowest (eV)
1,C1-C2-C4-C5 -62°,0.000
2,C1-C2-C4-C5 23°,0.183

CC(C)[C@@H]1CCN[C@H]1Br

conformer,shape,energy above the lowest (eV)
1,C1-C2-C4-C5 -177°,0.000
2,C1-C2-C4-C5 65°,0.019
3,C1-C2-C4-C5 -57°,0.209
4,C1-C2-C4-C5 -66°,0.259
5,C1-C2-C4-C5 -173°,0.272

CCCC(=N)OCCCO

conformer,shape,energy above the lowest (eV)
1,C1-C2-C3-C4 -180°; C2-C3-C4-N5 107°; C3-C4-O6-C7 -178°; C4-O6-C7-C8 -98°; O6-C7-C8-C9 65°; hydrogen bond O10-H···N5 1.96 Å,0.000
2,C1-C2-C3-C4 -180°; C2-C3-C4-N5 109°; C3-C4-O6-C7 174°; C4-O6-C7-C8 98°; O6-C7-C8-C9 -65°; hydrogen bond O10-H···N5 1.96 Å,0.006
3,C1-C2-C3-C4 -59°; C2-C3-C4-N5 116°; C3-C4-O6-C7 -175°; C4-O6-C7-C8 -102°; O6-C7-C8-C9 91°; hydrogen bond O10-H···N5 1.92 Å,0.102
4,C1-C2-C3-C4 179°; C2-C3-C4-N5 114°; C3-C4-O6-C7 180°; C4-O6-C7-C8 -179°; O6-C7-C8-C9 -60°,0.144
5,C1-C2-C3-C4 60°; C2-C3-C4-N5 80°; C3-C4-O6-C7 174°; C4-O6-C7-C8 -174°; O6-C7-C8-C9 63°,0.203